## Conformers (calculated, gas phase, atoms numbered as in the SMILES, hydrogens last, ±0.1 kcal/mol)

### COC(=O)[C@H]1C[C@@H](C2CC2)CO1

conformer: shape | ΔE (kcal/mol)
1: C1-O2-C3-O4 1°; O2-C3-C5-C6 92°; C6-C7-C8-C9 -158° | 0.00
2: C1-O2-C3-O4 0°; O2-C3-C5-C6 -82°; C6-C7-C8-C9 -158° | 0.24
3: C1-O2-C3-O4 0°; O2-C3-C5-C6 -124°; C6-C7-C8-C9 -152° | 1.12
4: C1-O2-C3-O4 1°; O2-C3-C5-C6 -80°; C6-C7-C8-C9 71° | 1.43

### CC(=O)OCOC(=O)OCCF

1: C1-C2-O4-C5 178°; C2-O4-C5-O6 -82°; O4-C5-O6-C7 -82°; C5-O6-C7-O8 -4°; O6-C7-O9-C10 180° | 0.00
2: C1-C2-O4-C5 -177°; C2-O4-C5-O6 179°; O4-C5-O6-C7 -80°; C5-O6-C7-O8 -3°; O6-C7-O9-C10 180° | 0.74
3: C1-C2-O4-C5 176°; C2-O4-C5-O6 -83°; O4-C5-O6-C7 -82°; C5-O6-C7-O8 -5°; O6-C7-O9-C10 179° | 0.86
4: C1-C2-O4-C5 177°; C2-O4-C5-O6 -177°; O4-C5-O6-C7 80°; C5-O6-C7-O8 2°; O6-C7-O9-C10 -179° | 0.96
5: C1-C2-O4-C5 178°; C2-O4-C5-O6 -82°; O4-C5-O6-C7 177°; C5-O6-C7-O8 2°; O6-C7-O9-C10 -180° | 1.01